# Calculated enthalpies of isomers (gas phase, 298.15 K)

## C11H9F3O2 (±1.1 kJ/mol)

isomer: relative enthalpy (kJ/mol)
O=C[C@H](O)/C=C\c1ccc(C(F)(F)F)cc1: 8.9
O=C[C@H](O)/C=C/c1ccc(C(F)(F)F)cc1: 0.0

## C9H16OSi (±0.9 kJ/mol)

CC#C/C=C/[C@H](O)[Si](C)(C)C: 1.4
CC#C/C=C\[C@H](O)[Si](C)(C)C: 0.0

## C12H13ClO (±1 kJ/mol)

C=C(CO/C=C/Cl)Cc1ccccc1: 1.6
C=C(CO/C=C\Cl)Cc1ccccc1: 0.0

## C15H24N4O4S (±1.4 kJ/mol)

CNc1cnc(S(=O)(=O)CC[C@H]2CCC[C@@H]3COC[C@@H]23)c(NO)n1: 18.2
CNc1cnc(S(=O)(=O)CC[C@H]2CCC[C@H]3COC[C@@H]23)c(NO)n1: 3.6
CNc1cnc(S(=O)(=O)CC[C@H]2CCC[C@@H]3COC[C@H]23)c(NO)n1: 3.4
CNc1cnc(S(=O)(=O)CC[C@H]2CCC[C@H]3COC[C@H]23)c(NO)n1: 0.0

## C6H9ClO2 (±0.8 kJ/mol)

COC/C=C\C(=O)CCl: 3.8
COC/C=C/C(=O)CCl: 0.0

## C8H7N5O2 (±3 kJ/mol)

O=[N+]([O-])c1nnn(Cc2ccccc2)n1: 188.2
CC(=O)c1cncc(Nc2nnon2)c1: 26.4
CC(=O)n1nnc2nccc(/C=N/O)c21: 0.0